**Reaction thermochemistry, computed (isolated molecules, 298.15 K, from a machine-learned potential, ±2 kJ/mol)**

| reaction | heat of reaction (kJ/mol) | ΔG (kJ/mol) |
| --- | --- | --- |
| C#CC(Cl)NC[N+](=O)[O-] + hydrogen chloride, Cl = C#CCNC[N+](=O)[O-] + chlorine, ClCl | 116.1 | 113.3 |
| C#CCNCN + 2 water, O = C#CCNC[N+](=O)[O-] + 3 hydrogen, [H][H] | 430.2 | 416.4 |
| C=CCNC[N+](=O)[O-] = C#CCNC[N+](=O)[O-] + hydrogen, [H][H] | 177.9 | 140.8 |
| C#CCNC(Cl)[N+](=O)[O-] + hydrogen chloride, Cl = C#CCNC[N+](=O)[O-] + chlorine, ClCl | 106.7 | 104.4 |
| propyne, C#CC + CNC[N+](=O)[O-] = C#CCNC[N+](=O)[O-] + methane, C | -3.8 | 2.1 |
| acetylene, C#C + CCNC[N+](=O)[O-] = C#CCNC[N+](=O)[O-] + methane, C | -16.9 | -15.9 |
| acetylene, C#C + CCc1ccno1 = C#CCc1ccno1 + methane, C | -21.0 | -20.7 |
| C#CCc1cc([N+](=O)[O-])no1 + water, O = C#CCc1ccno1 + nitric acid, O[N+](=O)[O-] | 90.3 | 85.4 |
| propyne, C#CC + Cc1ccno1 = C#CCc1ccno1 + methane, C | 1.7 | 7.1 |
| C#CCc1oncc1Cl + hydrogen chloride, Cl = C#CCc1ccno1 + chlorine, ClCl | 98.4 | 96.3 |
| C#CC(Cl)c1ccno1 + hydrogen chloride, Cl = C#CCc1ccno1 + chlorine, ClCl | 95.5 | 93.2 |
| C#CCc1cc(Cl)no1 + hydrogen chloride, Cl = C#CCc1ccno1 + chlorine, ClCl | 110.0 | 108.2 |
| C=CCc1ccno1 = C#CCc1ccno1 + hydrogen, [H][H] | 173.4 | 136.7 |
| C#CCc1oncc1[N+](=O)[O-] + water, O = C#CCc1ccno1 + nitric acid, O[N+](=O)[O-] | 98.2 | 91.9 |
| NCOC(=O)C(N)(Cl)CN + hydrogen chloride, Cl = NCOC(=O)C(N)CN + chlorine, ClCl | 140.6 | 137.4 |
| ethylamine, CCN + NCOC(=O)CN = NCOC(=O)C(N)CN + methane, C | -24.9 | -11.3 |
| NCC(N)C(=O)O + NCO = NCOC(=O)C(N)CN + water, O | -7.8 | -3.3 |
| NCC(N)C(=O)OC(N)Cl + hydrogen chloride, Cl = NCOC(=O)C(N)CN + chlorine, ClCl | 126.5 | 124.4 |
| CC(N)C(=O)OCN + methylamine, CN = NCOC(=O)C(N)CN + methane, C | -20.8 | -12.1 |
| CC(Cl)CCC(F)C=O = C=CCCC(F)C=O + hydrogen chloride, Cl | 73.1 | 27.9 |
| O=CC(F)CCCCO = C=CCCC(F)C=O + water, O | 32.8 | -18.7 |
| ethylene, C=C + CCCC(F)C=O = C=CCCC(F)C=O + methane, C | -22.3 | -17.8 |
| O=CC(F)CCCCCl = C=CCCC(F)C=O + hydrogen chloride, Cl | 60.0 | 15.8 |
| C=CCCC(F)C(O)O = C=CCCC(F)C=O + water, O | 36.7 | -14.6 |
| O=CC(F)CCC1CC=CCC1 = C=CCCC(F)C=O + 1,3-butadiene, C=CC=C | 163.5 | 101.5 |
| C=CCCC(F)C(=O)O + water, O = C=CCCC(F)C=O + hydrogen peroxide, OO | 361.9 | 354.6 |
| C=CCCC(F)(Cl)C=O + hydrogen chloride, Cl = C=CCCC(F)C=O + chlorine, ClCl | 124.2 | 120.5 |
| CC(C)CC(=O)O + water, O = CC(C)CC=O + hydrogen peroxide, OO | 372.1 | 366.9 |
| CC(C)C(Cl)C=O + hydrogen chloride, Cl = CC(C)CC=O + chlorine, ClCl | 118.5 | 116.9 |
| COC(O)CC(C)C = CC(C)CC=O + methanol, CO | 48.1 | -4.7 |
| CC(C)CCO = CC(C)CC=O + hydrogen, [H][H] | 66.2 | 30.8 |
| CC(C)CC(O)O = CC(C)CC=O + water, O | 28.0 | -19.2 |
| CC(C)CC(O)C#N = CC(C)CC=O + hydrogen cyanide, C#N | 54.0 | 8.4 |
| formaldehyde, C=O + CCC(C)C = CC(C)CC=O + methane, C | -47.2 | -41.8 |
| CC(C)(Cl)CC=O + hydrogen chloride, Cl = CC(C)CC=O + chlorine, ClCl | 135.0 | 130.5 |
| ethane, CC + NC(O)F = CC(N)(O)F + methane, C | -35.9 | -31.2 |
| NC(O)(F)CCl + hydrogen chloride, Cl = CC(N)(O)F + chlorine, ClCl | 111.4 | 109.0 |
| C=C(N)F + water, O = CC(N)(O)F | -96.4 | -48.8 |
| acetylene, C#C + CC=NCC = C#CCN=CC + methane, C | -15.9 | -16.6 |
| propyne, C#CC + CC=NC = C#CCN=CC + methane, C | -1.4 | 2.4 |
| C=CCN=CC = C#CCN=CC + hydrogen, [H][H] | 176.8 | 139.6 |
| C#CC(Cl)N=CC + hydrogen chloride, Cl = C#CCN=CC + chlorine, ClCl | 120.6 | 117.6 |
| C#CCNCC = C#CCN=CC + hydrogen, [H][H] | 89.0 | 51.7 |
| C#CCN=CCCl + hydrogen chloride, Cl = C#CCN=CC + chlorine, ClCl | 108.4 | 106.0 |
| Fc1cc(Cl)c(F)o1 + hydrogen chloride, Cl = Fc1ccc(F)o1 + chlorine, ClCl | 98.7 | 99.0 |
| O=[N+]([O-])c1cc(F)oc1F + water, O = Fc1ccc(F)o1 + nitric acid, O[N+](=O)[O-] | 95.8 | 92.5 |
| CON1CC(Cl)N=N1 + hydrogen chloride, Cl = CON1CCN=N1 + chlorine, ClCl | 113.6 | 112.0 |
| ClCON1CCN=N1 + hydrogen chloride, Cl = CON1CCN=N1 + chlorine, ClCl | 130.7 | 128.1 |
| CC1CC(Cl)C(C=NO)C1 + hydrogen chloride, Cl = CC1CCC(C=NO)C1 + chlorine, ClCl | 130.0 | 125.8 |
| CC1(Cl)CCC(C=NO)C1 + hydrogen chloride, Cl = CC1CCC(C=NO)C1 + chlorine, ClCl | 141.3 | 135.4 |
| C=NO + CC1CCC(C)C1 = CC1CCC(C=NO)C1 + methane, C | -30.6 | -23.7 |
| CC1CCC(CNO)C1 = CC1CCC(C=NO)C1 + hydrogen, [H][H] | 55.4 | 17.4 |
| FC(F)(F)C=C1CC=CCC1 = C=C=CC(F)(F)F + 1,3-butadiene, C=CC=C | 223.0 | 160.3 |
| FC(F)(F)C=C(Br)CBr = C=C=CC(F)(F)F + bromine, BrBr | 147.6 | 98.5 |
| C=C(Br)C(Br)C(F)(F)F = C=C=CC(F)(F)F + bromine, BrBr | 142.5 | 92.1 |
| OCC=CC(F)(F)F = C=C=CC(F)(F)F + water, O | 88.9 | 42.3 |
| allene, C=C=C + CC(F)(F)F = C=C=CC(F)(F)F + methane, C | 12.2 | 12.1 |
| C=C(Br)CC(F)(F)F = C=C=CC(F)(F)F + hydrogen bromide, Br | 122.4 | 74.9 |
| C=C=CC + fluoroform, FC(F)F = C=C=CC(F)(F)F + methane, C | -16.6 | -10.4 |
| C=CC(O)C(F)(F)F = C=C=CC(F)(F)F + water, O | 92.4 | 43.0 |
| C#Cc1cnc(F)nc1Cl + hydrogen chloride, Cl = C#Cc1cnc(F)nc1 + chlorine, ClCl | 121.4 | 120.8 |
| C=Cc1cnc(F)nc1 = C#Cc1cnc(F)nc1 + hydrogen, [H][H] | 173.6 | 139.0 |
| C#Cc1cnc(F)nc1[N+](=O)[O-] + water, O = C#Cc1cnc(F)nc1 + nitric acid, O[N+](=O)[O-] | 89.0 | 86.6 |
| acetylene, C#C + Cc1cnc(F)nc1 = C#Cc1cnc(F)nc1 + methane, C | -27.5 | -22.9 |